Tautomers, calculated (isolated molecules, 298.15 K, machine-learned potential, ±2 kJ/mol):

| tautomer A | tautomer B | ΔH (A to B) (kJ/mol) | ΔG (A to B) (kJ/mol) |
| --- | --- | --- | --- |
| C#CCC(=O)C1CO1 | C#CCC(O)=C1CO1 | 82 | 81 |
| C#CCC(=O)C1CO1 | C#CC=C(O)C1CO1 | 8 | 10 |
| COC1CCN(C(C)=O)CC1 | C=C(O)N1CCC(OC)CC1 | 99 | 100 |
| CC(C)CS(=O)(=O)NCC(N)=O | CC(C)CS(=O)(=O)NCC(=N)O | 52 | 52 |
| CC(C)CS(=O)(=O)NCC(N)=O | CC(C)CS(=O)(=O)NC=C(N)O | 104 | 102 |